# Conformers (calculated, gas phase, atoms numbered as in the SMILES, hydrogens last, ±0.004 eV)

## C[Si](C)(C)[C@@H]1CC[C@@H](C(N)=O)CC1

conformer: shape, ΔE (eV)
1: C1-Si2-C5-C6 178°; C7-C8-C9-N10 -123°; C8-C9-N10-H29 -1°; Si2 on C5 equatorial; C9 on C8 equatorial, 0.000
2: C1-Si2-C5-C6 -57°; C7-C8-C9-N10 64°; C8-C9-N10-H29 -6°; Si2 on C5 equatorial; C9 on C8 equatorial, 0.053
3: C1-Si2-C5-C6 73°; C7-C8-C9-N10 -73°; C8-C9-N10-H29 4°, 0.256
4: C1-Si2-C5-C6 -49°; C7-C8-C9-N10 99°; C8-C9-N10-H29 4°, 0.312

## O=C(NC1CCCCC1)c1nnnc2ccccc12

1: O1-C2-N3-C4 2°; C2-N3-C4-C5 81°; O1-C2-C10-N11 -176°; N3 on C4 equatorial, 0.000
2: O1-C2-N3-C4 -2°; C2-N3-C4-C5 158°; O1-C2-C10-N11 173°; N3 on C4 axial, 0.027
3: O1-C2-N3-C4 1°; C2-N3-C4-C5 -63°; O1-C2-C10-N11 -176°; N3 on C4 equatorial, 0.072

## C=CC[C@@H]1CC[C@@H](C(C)(C)C)CC1

1: C1-C2-C3-C4 -120°; C2-C3-C4-C5 -173°; C6-C7-C8-C9 -177°; C3 on C4 equatorial; C8 on C7 equatorial, 0.000
2: C1-C2-C3-C4 113°; C2-C3-C4-C5 -174°; C6-C7-C8-C9 -176°; C3 on C4 equatorial; C8 on C7 equatorial, 0.021
3: C1-C2-C3-C4 -116°; C2-C3-C4-C5 63°; C6-C7-C8-C9 63°; C3 on C4 equatorial; C8 on C7 equatorial, 0.036
4: C1-C2-C3-C4 0°; C2-C3-C4-C5 64°; C6-C7-C8-C9 180°; C3 on C4 equatorial; C8 on C7 equatorial, 0.177
5: C1-C2-C3-C4 -119°; C2-C3-C4-C5 -170°; C6-C7-C8-C9 -166°, 0.241